Bond dissociation enthalpy by substituent, calculated (gas phase, 298.15 K, ±2 kJ/mol)

substituent	molecule	product	bond dissociation enthalpy (kJ/mol)
methyl	Cc1cccc(OCC(C)C)c1	Cc1c[c]ccc1 + CC(C)C[O]	425.7
amino	CC(C)COc1cccc(N)c1	CC(C)C[O] + Nc1c[c]ccc1	426.2
methylthio	CSc1cccc(OCC(C)C)c1	CSc1c[c]ccc1 + CC(C)C[O]	426.8
benzyl	CC(C)COc1cccc(Cc2ccccc2)c1	CC(C)C[O] + [c]1cccc(Cc2ccccc2)c1	427.2
ethynyl	C#Cc1cccc(OCC(C)C)c1	C#Cc1c[c]ccc1 + CC(C)C[O]	427.7
methoxycarbonyl	COC(=O)c1cccc(OCC(C)C)c1	COC(=O)c1c[c]ccc1 + CC(C)C[O]	429.4
carboxy	CC(C)COc1cccc(C(=O)O)c1	CC(C)C[O] + O=C(O)c1c[c]ccc1	430.0
carbamoyl	CC(C)COc1cccc(C(N)=O)c1	CC(C)C[O] + NC(=O)c1c[c]ccc1	430.4

substituent	molecule	product	bond dissociation enthalpy (kJ/mol)
methylthio	CSCC(C)(C)SC	CS[CH]C(C)(C)SC + [H]	380.4
mercapto	CSC(C)(C)CS	CSC(C)(C)[CH]S + [H]	384.0
hydroxy	CSC(C)(C)CO	CSC(C)(C)[CH]O + [H]	392.2
carbamoyl	CSC(C)(C)CC(N)=O	CSC(C)(C)[CH]C(N)=O + [H]	395.6
nitro	CSC(C)(C)C[N+](=O)[O-]	CSC(C)(C)[CH][N+](=O)[O-] + [H]	405.3
benzyl	CSC(C)(C)CCc1ccccc1	CSC(C)(C)[CH]Cc1ccccc1 + [H]	405.9
ethyl	CCCC(C)(C)SC	CC[CH]C(C)(C)SC + [H]	409.3
fluoro	CSC(C)(C)CF	CSC(C)(C)[CH]F + [H]	416.6

substituent	molecule	product	bond dissociation enthalpy (kJ/mol)
acetyl	CC(=O)COCOCc1ccccc1	CC(=O)COC[O] + [CH2]c1ccccc1	300.1
4-aminophenyl	Nc1ccc(COCOCc2ccccc2)cc1	Nc1ccc(COC[O])cc1 + [CH2]c1ccccc1	302.9
formyl	O=CCOCOCc1ccccc1	[O]COCC=O + [CH2]c1ccccc1	303.1
H	COCOCc1ccccc1	COC[O] + [CH2]c1ccccc1	303.3
allyl	C=CCCOCOCc1ccccc1	C=CCCOC[O] + [CH2]c1ccccc1	304.4
cyclobutyl	c1ccc(COCOCC2CCC2)cc1	[CH2]c1ccccc1 + [O]COCC1CCC1	305.0
dimethylamino	CN(C)COCOCc1ccccc1	CN(C)COC[O] + [CH2]c1ccccc1	307.0
4-pyridyl	c1ccc(COCOCc2ccncc2)cc1	[CH2]c1ccccc1 + [O]COCc1ccncc1	307.1